# Calculated conformers (gas phase, atoms numbered as in the SMILES, hydrogens last, ±0.1 kcal/mol)

## CC(=O)Nc1cc(=O)c2ccccc2o1

conformer	shape	relative energy (kcal/mol)
1	C1-C2-N4-C5 -178°; C2-N4-C5-C6 -1°	0.00
2	C1-C2-N4-C5 0°; C2-N4-C5-C6 -31°	2.06
3	C1-C2-N4-C5 0°; C2-N4-C5-C6 0°	2.24
4	C1-C2-N4-C5 -1°; C2-N4-C5-C6 -178°	2.32
5	C1-C2-N4-C5 -174°; C2-N4-C5-C6 140°	3.67

## C=C[C@H](C[C@@H](C=C)c1cccs1)c1cccs1

conformer	shape	relative energy (kcal/mol)
1	C1-C2-C3-C4 -115°; C2-C3-C4-C5 178°; C3-C4-C5-C6 178°; C4-C5-C6-C7 -115°; C4-C5-C8-C9 122°	0.00
2	C1-C2-C3-C4 1°; C2-C3-C4-C5 177°; C3-C4-C5-C6 175°; C4-C5-C6-C7 -114°; C4-C5-C8-C9 -53°	0.68
3	C1-C2-C3-C4 5°; C2-C3-C4-C5 175°; C3-C4-C5-C6 174°; C4-C5-C6-C7 -116°; C4-C5-C8-C9 -44°	1.43
4	C1-C2-C3-C4 -118°; C2-C3-C4-C5 65°; C3-C4-C5-C6 64°; C4-C5-C6-C7 -118°; C4-C5-C8-C9 -61°	1.95
5	C1-C2-C3-C4 10°; C2-C3-C4-C5 71°; C3-C4-C5-C6 69°; C4-C5-C6-C7 -114°; C4-C5-C8-C9 -59°	2.57

## C=C[C@@H](C[C@@H](C=C)c1cccs1)c1cccs1

conformer	shape	relative energy (kcal/mol)
1	C1-C2-C3-C4 117°; C2-C3-C4-C5 -63°; C3-C4-C5-C6 178°; C4-C5-C6-C7 -116°; C4-C5-C8-C9 123°	0.00
2	C1-C2-C3-C4 -123°; C2-C3-C4-C5 -172°; C3-C4-C5-C6 64°; C4-C5-C6-C7 -115°; C4-C5-C8-C9 -68°	0.74
3	C1-C2-C3-C4 116°; C2-C3-C4-C5 -177°; C3-C4-C5-C6 64°; C4-C5-C6-C7 -117°; C4-C5-C8-C9 -43°	0.83
4	C1-C2-C3-C4 -2°; C2-C3-C4-C5 -177°; C3-C4-C5-C6 70°; C4-C5-C6-C7 12°; C4-C5-C8-C9 101°	0.83
5	C1-C2-C3-C4 -4°; C2-C3-C4-C5 -176°; C3-C4-C5-C6 69°; C4-C5-C6-C7 13°; C4-C5-C8-C9 -92°	1.38